A distorted molecule: calculated forces (eV/Å, ±0.009) and positions (Å); atoms in the order of the SMILES, hydrogens last

C=C(C)[C@H](O)[C@@H](O)Cc1ccc(N)cc1

Energy above the relaxed shape: 6.837 eV

Forces:
C1 -2.878 -4.830 4.932
C2 4.025 3.168 -4.576
C3 -1.151 -0.779 3.067
C4 -2.985 -4.193 3.746
O5 0.922 -0.747 -1.819
C6 -3.165 0.666 -1.507
O7 0.169 -4.194 -1.621
C8 8.938 -1.722 -6.493
C9 -6.186 1.540 13.424
C10 4.868 0.098 -12.955
C11 0.680 -2.681 -0.545
C12 2.425 -3.332 -4.522
N13 0.385 4.508 1.542
C14 -2.059 7.536 2.779
C15 6.792 -4.346 -14.024
H16 0.127 1.562 -0.686
H17 0.942 0.457 -1.438
H18 0.889 -0.040 -1.531
H19 -0.138 0.448 -0.623
H20 -0.189 -0.112 -0.387
H21 -0.072 3.597 0.006
H22 0.489 0.889 1.156
H23 -0.099 1.940 0.697
H24 0.407 2.911 0.340
H25 -5.444 -0.045 5.797
H26 0.289 0.735 0.056
H27 -0.581 -1.150 2.071
H28 -1.569 1.174 3.199
H29 -0.440 -0.484 -0.743
H30 -0.913 -1.498 0.286
H31 -0.366 -2.981 1.992
H32 -4.114 1.903 8.378

Positions:
C1 -0.536 0.565 2.846
C2 -0.197 1.589 2.192
C3 -0.580 3.040 2.312
C4 0.973 1.399 1.047
O5 2.057 2.167 1.418
C6 0.475 1.767 -0.268
O7 1.537 1.745 -1.169
C8 -0.965 1.095 -0.764
C9 -0.545 -0.352 -1.160
C10 -0.134 -0.798 -2.225
C11 0.290 -2.047 -2.643
C12 0.084 -3.056 -1.670
N13 0.513 -4.495 -2.040
C14 -0.462 -2.815 -0.486
C15 -0.847 -1.356 -0.033
H16 -0.192 -0.509 2.801
H17 -1.278 0.597 3.729
H18 -1.197 3.153 3.288
H19 -1.229 3.322 1.511
H20 0.302 3.674 2.426
H21 1.163 0.085 1.039
H22 2.520 2.062 0.546
H23 0.166 2.765 -0.322
H24 1.573 0.725 -1.411
H25 -1.652 1.055 -0.130
H26 -1.332 1.527 -1.690
H27 0.043 -0.035 -3.136
H28 0.789 -2.345 -3.737
H29 0.442 -4.600 -3.021
H30 -0.053 -5.059 -1.480
H31 -0.656 -3.403 0.304
H32 -1.252 -1.184 0.769

Bond to hydrogen, length, relaxed length, force on H away from its neighbour:
C1–H16 1.129 1.082 -1.420
C1–H17 1.154 1.082 -1.694
C3–H18 1.160 1.088 -1.765
C3–H19 1.069 1.092 0.669
C3–H20 1.092 1.089 -0.258
C4–H21 1.328 1.096 -3.570
O5–H22 0.993 0.964 -0.881
C6–H23 1.046 1.091 1.844
O7–H24 1.049 0.964 -2.895
C8–H25 0.936 1.091 7.927
C8–H26 1.086 1.091 0.147
C10–H27 1.201 1.083 -2.386
C11–H28 1.239 1.082 -3.739
N13–H29 0.989 1.006 0.820
N13–H30 0.976 1.007 1.560
C14–H31 1.004 1.083 3.385
C15–H32 0.915 1.082 9.524